Electron affinities of radicals (calculated, isolated molecules, 298.15 K, ±0.6 kcal/mol):

radical	anion	electron affinity (kcal/mol)
[CH2]C(=O)NCNS(=O)(=O)c1cccc(C=C)c1	C=Cc1cccc(S(=O)(=O)NCNC([CH2-])=O)c1	53.8
C=Cc1cccc(S(=O)(=O)[N]CN(C)C)c1	C=Cc1cccc(S(=O)(=O)[N-]CN(C)C)c1	75.1
C=Cc1cccc(S(=O)(=O)[N]CCO)c1	C=Cc1cccc(S(=O)(=O)[N-]CCO)c1	79.3
C=Cc1cccc(S(=O)(=O)NC[N]C(C)=O)c1	C=Cc1cccc(S(=O)(=O)NC[N-]C(C)=O)c1	80.4
C=Cc1cccc(S(=O)(=O)[N]CF)c1	C=Cc1cccc(S(=O)(=O)[N-]CF)c1	83.8
C=Cc1cccc(S(=O)(=O)[N]CNC(C)=O)c1	C=Cc1cccc(S(=O)(=O)[N-]CNC(C)=O)c1	84.3